# Effects of one substituent (computed, isolated molecules, 298.15 K, machine-learned potential, ±0.5 kcal/mol)

## Bond dissociation enthalpy

substituent: molecule; product; bond dissociation enthalpy (kcal/mol)
2-thienyl: COP(=O)(OC)OCc1cccs1; COP([O])(=O)OC + [CH2]c1cccs1; 77.0
4-(trifluoromethyl)phenyl: COP(=O)(OC)OCc1ccc(C(F)(F)F)cc1; COP([O])(=O)OC + [CH2]c1ccc(C(F)(F)F)cc1; 79.4
4-pyridyl: COP(=O)(OC)OCc1ccncc1; COP([O])(=O)OC + [CH2]c1ccncc1; 79.7
methylthio: COP(=O)(OC)OCSC; COP([O])(=O)OC + [CH2]SC; 84.2
silyl: COP(=O)(OC)OC[SiH3]; COP([O])(=O)OC + [CH2][SiH3]; 84.7
H: trimethyl phosphate, COP(=O)(OC)OC; [CH3] + COP([O])(=O)OC; 89.9
amino: COP(=O)(OC)OCN; COP([O])(=O)OC + [CH2]N; 91.6
2-oxopropyl: COP(=O)(OC)OCCC(C)=O; COP([O])(=O)OC + [CH2]CC(C)=O; 92.8

## Hydrogenation of the C#C bond to C=C with [H][H]

substituent: molecule; product; reaction enthalpy (kcal/mol)
cyano: CN(C)CC#CCC#N; CN(C)CC=CCC#N; -43.0
methoxycarbonyl: COC(=O)CC#CCN(C)C; COC(=O)CC=CCN(C)C; -41.8
acetamido: CC(=O)NCC#CCN(C)C; CC(=O)NCC=CCN(C)C; -41.8
acetoxy: CC(=O)OCC#CCN(C)C; CC(=O)OCC=CCN(C)C; -41.7
methylthio: CSCC#CCN(C)C; CSCC=CCN(C)C; -41.2
phenyl: CN(C)CC#CCc1ccccc1; CN(C)CC=CCc1ccccc1; -40.7
ethyl: CCCC#CCN(C)C; CCCC=CCN(C)C; -39.2
aminomethyl: CN(C)CC#CCCN; CN(C)CC=CCCN; -39.1

## Proton affinity

substituent: molecule; product; proton affinity (kcal/mol)
nitro: O=[N+]([O-])c1ccnc(CCl)n1; O=[N+]([O-])c1ccnc(CCl)[nH+]1; 203.2
ethynyl: C#Cc1ccnc(CCl)n1; C#Cc1ccnc(CCl)[nH+]1; 217.3
allyl: C=CCc1ccnc(CCl)n1; C=CCc1ccnc(CCl)[nH+]1; 223.2
aminomethyl: NCc1ccnc(CCl)n1; NCc1ccnc(CCl)[nH+]1; 226.9
4-methoxyphenyl: COc1ccc(-c2ccnc(CCl)n2)cc1; COc1ccc(-c2ccnc(CCl)[nH+]2)cc1; 226.9
dimethylamino: CN(C)c1ccnc(CCl)n1; CN(C)c1ccnc(CCl)[nH+]1; 227.6